# Tautomers, calculated (isolated molecules, 298.15 K, from a machine-learned potential, ±2 kJ/mol)

| tautomer A | tautomer B | ΔH (A to B) (kJ/mol) | ΔG (A to B) (kJ/mol) |
| --- | --- | --- | --- |
| NC(=O)c1cccc(-c2ccccc2)n1 | N=C(O)c1cccc(-c2ccccc2)n1 | 48 | 51 |
| NC(=O)c1cccc(Br)n1 | N=C(O)c1cccc(Br)n1 | 57 | 58 |
| NC(=O)c1cccc(C(=O)O)n1 | N=C(O)c1cccc(C(=O)O)n1 | 53 | 55 |